**Calculated isomers (gas phase, 298.15 K)**

C9H9N5O4S (±1.2 kJ/mol)

isomer	ΔH relative to the lowest isomer listed (kJ/mol)
CCS(=O)(=O)c1nnnc(C#N)c1/C=N\OC(C)=O	8.5
CCS(=O)(=O)c1nnnc(C#N)c1/C=N/OC(C)=O	0.0

C7H14F3N3O (±1 kJ/mol)

isomer	ΔH relative to the lowest isomer listed (kJ/mol)
CO[C@]1(N)CC[C@](NN)(C(F)(F)F)C1	0.4
CO[C@]1(N)CC[C@@](NN)(C(F)(F)F)C1	0.0

C9H9N5O4S2 (±4 kJ/mol)

isomer	ΔH relative to the lowest isomer listed (kJ/mol)
NS(=O)(=O)c1cc(NC(=O)c2nncs2)ccc1NO	108.0
NS(=O)(=O)c1ccc(NC(=O)c2nncs2)cc1NO	106.6
CC[C@H](C(=O)OC)c1nnc(C(=O)Oc2nnsn2)s1	73.5
CC(=O)c1nsc([C@H](O)c2cnncc2S(N)(=O)=O)n1	65.6
CS(=O)(=O)c1cc([C@H](O)C(=O)Nc2nnsn2)ccn1	34.9
CS(=O)(=O)[C@H](c1nnsn1)[C@H](C(=O)O)c1ccncn1	0.0

C11H13NO2 (±3 kJ/mol)

isomer	ΔH relative to the lowest isomer listed (kJ/mol)
COc1ccc2cc(N(C)C)oc2c1	158.5
CN(C)c1cc2ccc(CO)cc2o1	127.7
CC(=O)Cc1cccc(NC(C)=O)c1	0.0

C14H22N4OS (±1.3 kJ/mol)

isomer	ΔH relative to the lowest isomer listed (kJ/mol)
c1cc(CN[C@]23CCCC[C@]24CCN[C@H]4SCN3)on1	26.6
c1cc(CN[C@]23CCCC[C@]24CCN[C@@H]4SCN3)on1	16.5
c1cc(CN[C@]23CCCC[C@@]24CCN[C@H]4SCN3)on1	0.0

C12H15NO (±1 kJ/mol)

isomer	ΔH relative to the lowest isomer listed (kJ/mol)
C=CC[C@H](O)/C=C\c1ccc(N)cc1	6.7
C=CC[C@H](O)/C=C/c1ccc(N)cc1	0.0

C21H23NS (±1.4 kJ/mol)

isomer	ΔH relative to the lowest isomer listed (kJ/mol)
C[C@H]1CCC[C@H]2[C@H](Sc3ccncc3/C=C/c3ccccc3)[C@@H]21	116.6
C[C@H]1CCC[C@H]2[C@H](Sc3ccncc3/C=C\c3ccccc3)[C@H]21	0.0

C11H9NO2 (±3 kJ/mol)

isomer	ΔH relative to the lowest isomer listed (kJ/mol)
O=[N+]([O-])c1ccc(C2C=CC=C2)cc1	361.7
C=Cc1cc(Oc2ccccc2)no1	250.6
N#C[C@H](O)/C=C\C(=O)c1ccccc1	133.0
O=C(Nc1ccccc1)c1ccoc1	49.6
CC(=O)c1c[nH]c2cc(C=O)ccc12	0.0